## Bond dissociation enthalpy by substituent, calculated (isolated molecules, 298.15 K, ±2 kJ/mol)

substituent: molecule; product; bond dissociation enthalpy (kJ/mol)
- tert-butyl: CCc1cnc(C(C)(C)C)cn1; CCc1[c]nc(C(C)(C)C)cn1 + [H]; 444.3
- aminomethyl: CCc1cnc(CN)cn1; CCc1[c]nc(CN)cn1 + [H]; 444.4
- vinyl: C=Cc1cnc(CC)cn1; C=Cc1cnc(CC)[c]n1 + [H]; 445.3
- dimethylamino: CCc1cnc(N(C)C)cn1; CCc1[c]nc(N(C)C)cn1 + [H]; 445.4
- isopropyl: CCc1cnc(C(C)C)cn1; CCc1[c]nc(C(C)C)cn1 + [H]; 445.5
- ethyl: CCc1cnc(CC)cn1; CCc1[c]nc(CC)cn1 + [H]; 445.7
- phenyl: CCc1cnc(-c2ccccc2)cn1; CCc1[c]nc(-c2ccccc2)cn1 + [H]; 446.1
- cyclopropyl: CCc1cnc(C2CC2)cn1; CCc1[c]nc(C2CC2)cn1 + [H]; 446.6
- benzyl: CCc1cnc(Cc2ccccc2)cn1; CCc1[c]nc(Cc2ccccc2)cn1 + [H]; 447.0
- H: CCc1cnccn1; CCc1[c]nccn1 + [H]; 447.4
- ethynyl: C#Cc1cnc(CC)cn1; C#Cc1cnc(CC)[c]n1 + [H]; 447.5
- methoxycarbonyl: CCc1cnc(C(=O)OC)cn1; CCc1[c]nc(C(=O)OC)cn1 + [H]; 448.0
- acetyl: CCc1cnc(C(C)=O)cn1; CCc1[c]nc(C(C)=O)cn1 + [H]; 449.0
- amino: CCc1cnc(N)cn1; CCc1[c]nc(N)cn1 + [H]; 449.1
- methylthio: CCc1cnc(SC)cn1; CCc1[c]nc(SC)cn1 + [H]; 449.7
- mercapto: CCc1cnc(S)cn1; CCc1[c]nc(S)cn1 + [H]; 450.3
- acetamido: CCc1cnc(NC(C)=O)cn1; CCc1[c]nc(NC(C)=O)cn1 + [H]; 450.3
- formyl: CCc1cnc(C=O)cn1; CCc1[c]nc(C=O)cn1 + [H]; 450.3
- carbamoyl: CCc1cnc(C(N)=O)cn1; CCc1[c]nc(C(N)=O)cn1 + [H]; 450.8
- cyano: CCc1cnc(C#N)cn1; CCc1[c]nc(C#N)cn1 + [H]; 451.0
- trifluoromethyl: CCc1cnc(C(F)(F)F)cn1; CCc1[c]nc(C(F)(F)F)cn1 + [H]; 451.1
- methoxy: CCc1cnc(OC)cn1; CCc1[c]nc(OC)cn1 + [H]; 451.3
- hydroxymethyl: CCc1cnc(CO)cn1; CCc1[c]nc(CO)cn1 + [H]; 451.9
- chloro: CCc1cnc(Cl)cn1; CCc1[c]nc(Cl)cn1 + [H]; 451.9
- bromo: CCc1cnc(Br)cn1; CCc1[c]nc(Br)cn1 + [H]; 451.9
- acetoxy: CCc1cnc(OC(C)=O)cn1; CCc1[c]nc(OC(C)=O)cn1 + [H]; 452.1
- methylsulfonyl: CCc1cnc(S(C)(=O)=O)cn1; CCc1[c]nc(S(C)(=O)=O)cn1 + [H]; 452.4
- hydroxy: CCc1cnc(O)cn1; CCc1[c]nc(O)cn1 + [H]; 453.2
- fluoro: CCc1cnc(F)cn1; CCc1[c]nc(F)cn1 + [H]; 454.0
- nitro: CCc1cnc([N+](=O)[O-])cn1; CCc1[c]nc([N+](=O)[O-])cn1 + [H]; 454.2
- carboxy: CCc1cnc(C(=O)O)cn1; CCc1[c]nc(C(=O)O)cn1 + [H]; 454.8